Relaxed molecules: calculated positions (Å); atoms in the order of the SMILES, hydrogens last

## O=C(CF)[C@@H](O)c1ccc([N+](=O)[O-])cc1

Bonds of each atom but hydrogen, with their lengths:
O1: C2 1.21
C2: O1 1.21, C3 1.51, C5 1.52
C3: C2 1.51, F4 1.38, H16 1.09, H17 1.10
F4: C3 1.38
C5: C2 1.52, O6 1.40, C7 1.52, H18 1.09
O6: C5 1.40, H19 0.97
C7: C5 1.52, C8 1.40, C15 1.39
C8: C7 1.40, C9 1.39, H20 1.08
C9: C8 1.39, C10 1.39, H21 1.08
C10: C9 1.39, N11 1.47, C14 1.39
N11: C10 1.47, O12 1.23, O13 1.22
O12: N11 1.23
O13: N11 1.22
C14: C10 1.39, C15 1.39, H22 1.08
C15: C7 1.39, C14 1.39, H23 1.08

Double bonds: O1=C2, N11=O12
Aromatic bonds: C7:C8, C7:C15, C8:C9, C9:C10, C10:C14, C14:C15

Angles: O1–C2–C3 120°, O1–C2–C5 121°, C3–C2–C5 119°, C2–C3–F4 111°, C2–C5–O6 109°, C2–C5–C7 109°, O6–C5–C7 112°, C5–C7–C8 119°, C5–C7–C15 120°, C8–C7–C15 120°, C7–C8–C9 120°, C8–C9–C10 119°, C9–C10–N11 119°, C9–C10–C14 122°, N11–C10–C14 119°, C10–N11–O12 117°, C10–N11–O13 118°, O12–N11–O13 125°, C10–C14–C15 119°, C7–C15–C14 120°

atom	x (Å)	y (Å)	z (Å)
O1	-3.41	-0.32	0.00
C2	-2.37	-0.91	0.18
C3	-2.03	-1.45	1.55
F4	-1.10	-2.47	1.47
C5	-1.36	-1.07	-0.95
O6	-1.95	-0.63	-2.14
C7	-0.12	-0.26	-0.61
C8	-0.13	1.12	-0.82
C9	0.98	1.88	-0.49
C10	2.09	1.24	0.05
N11	3.27	2.04	0.40
O12	3.20	3.25	0.22
O13	4.24	1.45	0.84
C14	2.12	-0.13	0.26
C15	1.00	-0.88	-0.07
H16	-2.94	-1.82	2.02
H17	-1.61	-0.64	2.16
H18	-1.09	-2.12	-1.03
H19	-2.82	-0.28	-1.91
H20	-1.00	1.59	-1.26
H21	1.00	2.95	-0.64
H22	3.01	-0.58	0.67
H23	1.01	-1.95	0.09

## C[Si](C)(C)CC(=O)/C=C(\O)C=O

Bonds of each atom but hydrogen, with their lengths:
C1: Si2 1.86, H13 1.09, H14 1.09, H15 1.09
Si2: C1 1.86, C3 1.87, C4 1.87, C5 1.90
C3: Si2 1.87, H16 1.08, H17 1.09, H18 1.09
C4: Si2 1.87, H19 1.09, H20 1.09, H21 1.08
C5: Si2 1.90, C6 1.49, H22 1.09, H23 1.09
C6: C5 1.49, O7 1.24, C8 1.46
O7: C6 1.24
C8: C6 1.46, C9 1.35, H24 1.08
C9: C8 1.35, O10 1.33, C11 1.49
O10: C9 1.33, H25 0.98
C11: C9 1.49, O12 1.21, H26 1.10
O12: C11 1.21

Double bonds: C6=O7, C8=C9, C11=O12

Angles: C1–Si2–C3 111°, C1–Si2–C4 111°, C1–Si2–C5 109°, C3–Si2–C4 110°, C3–Si2–C5 107°, C4–Si2–C5 109°, Si2–C5–C6 111°, C5–C6–O7 121°, C5–C6–C8 118°, O7–C6–C8 120°, C6–C8–C9 120°, C8–C9–O10 124°, C8–C9–C11 123°, O10–C9–C11 113°, C9–C11–O12 123°

atom	x (Å)	y (Å)	z (Å)
C1	2.08	0.75	1.47
Si2	0.53	-0.28	1.53
C3	0.55	-1.42	3.01
C4	-0.99	0.81	1.58
C5	0.46	-1.37	-0.02
C6	0.42	-0.55	-1.26
O7	1.46	-0.15	-1.80
C8	-0.88	-0.17	-1.80
C9	-0.96	0.61	-2.90
O10	0.09	1.09	-3.56
C11	-2.26	1.02	-3.50
O12	-3.33	0.71	-3.04
H13	2.97	0.13	1.44
H14	2.09	1.38	0.58
H15	2.15	1.40	2.34
H16	0.61	-0.85	3.93
H17	1.41	-2.09	2.97
H18	-0.35	-2.03	3.05
H19	-1.03	1.48	0.72
H20	-0.98	1.43	2.48
H21	-1.90	0.22	1.59
H22	-0.41	-2.02	0.05
H23	1.37	-1.97	-0.03
H24	-1.80	-0.51	-1.35
H25	0.88	0.75	-3.08
H26	-2.17	1.64	-4.41

## FCO[SiH2]Cc1ccccc1

Bonds of each atom but hydrogen, with their lengths:
F1: C2 1.39
C2: F1 1.39, O3 1.38, H12 1.09, H13 1.09
O3: C2 1.38, Si4 1.66
Si4: O3 1.66, C5 1.86, H14 1.47, H15 1.48
C5: Si4 1.86, C6 1.51, H16 1.08, H17 1.09
C6: C5 1.51, C7 1.40, C11 1.39
C7: C6 1.40, C8 1.38, H18 1.09
C8: C7 1.38, C9 1.40, H19 1.08
C9: C8 1.40, C10 1.39, H20 1.08
C10: C9 1.39, C11 1.39, H21 1.08
C11: C6 1.39, C10 1.39, H22 1.08

Aromatic bonds: C6:C7, C6:C11, C7:C8, C8:C9, C9:C10, C10:C11

Angles: F1–C2–O3 110°, C2–O3–Si4 123°, O3–Si4–C5 113°, Si4–C5–C6 108°, C5–C6–C7 121°, C5–C6–C11 121°, C7–C6–C11 118°, C6–C7–C8 121°, C7–C8–C9 120°, C8–C9–C10 119°, C9–C10–C11 120°, C6–C11–C10 121°

atom	x (Å)	y (Å)	z (Å)
F1	1.56	3.59	0.57
C2	1.56	3.68	-0.82
O3	0.48	2.99	-1.33
Si4	0.30	1.35	-1.15
C5	-0.41	0.88	0.50
C6	-0.55	-0.62	0.55
C7	0.51	-1.42	0.99
C8	0.41	-2.80	1.00
C9	-0.76	-3.42	0.56
C10	-1.82	-2.64	0.11
C11	-1.71	-1.25	0.11
H12	1.46	4.73	-1.08
H13	2.51	3.26	-1.15
H14	-0.60	0.94	-2.24
H15	1.64	0.73	-1.30
H16	0.24	1.24	1.29
H17	-1.38	1.36	0.63
H18	1.42	-0.94	1.34
H19	1.24	-3.40	1.35
H20	-0.84	-4.50	0.56
H21	-2.73	-3.11	-0.23
H22	-2.54	-0.65	-0.24

## CC#CC/C=C\O

Bonds of each atom but hydrogen, with their lengths:
C1: C2 1.47, H8 1.08, H9 1.08, H10 1.08
C2: C1 1.47, C3 1.20
C3: C2 1.20, C4 1.47
C4: C3 1.47, C5 1.51, H11 1.08, H12 1.10
C5: C4 1.51, C6 1.34, H13 1.07
C6: C5 1.34, O7 1.36, H14 1.07
O7: C6 1.36, H15 0.96

Double bond: C5=C6
Triple bond: C2#C3

Angles: C1–C2–C3 180°, C2–C3–C4 178°, C3–C4–C5 113°, C4–C5–C6 125°, C5–C6–O7 127°

atom	x (Å)	y (Å)	z (Å)
C1	2.60	1.25	-1.39
C2	1.45	0.43	-0.99
C3	0.51	-0.24	-0.67
C4	-0.63	-1.06	-0.24
C5	-0.91	-0.94	1.24
C6	-1.92	-0.25	1.78
O7	-2.87	0.47	1.12
H8	2.90	1.90	-0.58
H9	3.44	0.62	-1.65
H10	2.35	1.86	-2.25
H11	-0.44	-2.10	-0.48
H12	-1.51	-0.78	-0.83
H13	-0.23	-1.43	1.91
H14	-2.08	-0.22	2.84
H15	-2.66	0.49	0.18

## C#C/C=C/C=N

Bonds of each atom but hydrogen, with their lengths:
C1: C2 1.21, H7 1.06
C2: C1 1.21, C3 1.42
C3: C2 1.42, C4 1.34, H8 1.08
C4: C3 1.34, C5 1.45, H9 1.09
C5: C4 1.45, N6 1.29, H10 1.09
N6: C5 1.29, H11 1.02

Double bonds: C3=C4, C5=N6
Triple bond: C1#C2

Angles: C1–C2–C3 179°, C2–C3–C4 124°, C3–C4–C5 122°, C4–C5–N6 120°

atom	x (Å)	y (Å)	z (Å)
C1	-2.57	0.13	-1.90
C2	-1.76	0.09	-1.00
C3	-0.83	0.05	0.07
C4	0.50	-0.04	-0.10
C5	1.41	-0.07	1.03
N6	2.68	-0.15	0.84
H7	-3.27	0.16	-2.70
H8	-1.24	0.11	1.07
H9	0.94	-0.10	-1.09
H10	0.96	-0.02	2.02
H11	3.17	-0.16	1.74

## CCc1cccc(/C=C/[N+](=O)[O-])c1

Bonds of each atom but hydrogen, with their lengths:
C1: C2 1.53, H14 1.10, H15 1.09, H16 1.09
C2: C1 1.53, C3 1.50, H17 1.10, H18 1.09
C3: C2 1.50, C4 1.40, C13 1.39
C4: C3 1.40, C5 1.39, H19 1.08
C5: C4 1.39, C6 1.39, H20 1.09
C6: C5 1.39, C7 1.39, H21 1.08
C7: C6 1.39, C8 1.46, C13 1.39
C8: C7 1.46, C9 1.34, H22 1.08
C9: C8 1.34, N10 1.44, H23 1.08
N10: C9 1.44, O11 1.23, O12 1.23
O11: N10 1.23
O12: N10 1.23
C13: C3 1.39, C7 1.39, H24 1.08

Double bonds: C8=C9, N10=O11
Aromatic bonds: C3:C4, C3:C13, C4:C5, C5:C6, C6:C7, C7:C13

Angles: C1–C2–C3 112°, C2–C3–C4 121°, C2–C3–C13 121°, C4–C3–C13 118°, C3–C4–C5 121°, C4–C5–C6 120°, C5–C6–C7 120°, C6–C7–C8 118°, C6–C7–C13 119°, C8–C7–C13 123°, C7–C8–C9 126°, C8–C9–N10 120°, C9–N10–O11 116°, C9–N10–O12 120°, O11–N10–O12 124°, C3–C13–C7 122°

atom	x (Å)	y (Å)	z (Å)
C1	1.72	-2.89	-0.48
C2	1.11	-1.92	-1.49
C3	-0.02	-1.13	-0.90
C4	-1.32	-1.64	-0.90
C5	-2.36	-0.93	-0.31
C6	-2.11	0.30	0.29
C7	-0.82	0.82	0.31
C8	-0.61	2.12	0.95
C9	0.56	2.75	1.08
N10	0.62	4.03	1.74
O11	1.74	4.54	1.81
O12	-0.40	4.54	2.19
C13	0.21	0.10	-0.29
H14	0.96	-3.59	-0.11
H15	2.53	-3.47	-0.92
H16	2.11	-2.35	0.38
H17	0.74	-2.48	-2.36
H18	1.88	-1.24	-1.86
H19	-1.52	-2.59	-1.37
H20	-3.37	-1.33	-0.32
H21	-2.92	0.85	0.75
H22	-1.48	2.61	1.37
H23	1.53	2.42	0.74
H24	1.22	0.49	-0.30

## C[S@@](=O)c1ncccc1CC(=O)O

Bonds of each atom but hydrogen, with their lengths:
C1: S2 1.79, H14 1.08, H15 1.09, H16 1.09
S2: C1 1.79, O3 1.49, C4 1.80
O3: S2 1.49
C4: S2 1.80, N5 1.33, C9 1.40
N5: C4 1.33, C6 1.33
C6: N5 1.33, C7 1.39, H17 1.09
C7: C6 1.39, C8 1.38, H18 1.08
C8: C7 1.38, C9 1.39, H19 1.08
C9: C4 1.40, C8 1.39, C10 1.51
C10: C9 1.51, C11 1.53, H20 1.08, H21 1.08
C11: C10 1.53, O12 1.20, O13 1.33
O12: C11 1.20
O13: C11 1.33, H22 0.99

Double bonds: S2=O3, C11=O12
Aromatic bonds: C4:N5, C4:C9, N5:C6, C6:C7, C7:C8, C8:C9

Angles: C1–S2–O3 106°, C1–S2–C4 96°, O3–S2–C4 110°, S2–C4–N5 109°, S2–C4–C9 126°, N5–C4–C9 124°, C4–N5–C6 118°, N5–C6–C7 123°, C6–C7–C8 118°, C7–C8–C9 121°, C4–C9–C8 116°, C4–C9–C10 125°, C8–C9–C10 119°, C9–C10–C11 110°, C10–C11–O12 122°, C10–C11–O13 116°, O12–C11–O13 123°

atom	x (Å)	y (Å)	z (Å)
C1	2.31	-1.52	-0.38
S2	1.33	-1.33	1.11
O3	1.89	-0.15	1.82
C4	-0.20	-0.88	0.27
N5	-0.65	-1.93	-0.42
C6	-1.79	-1.80	-1.09
C7	-2.52	-0.62	-1.10
C8	-2.05	0.45	-0.36
C9	-0.86	0.35	0.36
C10	-0.36	1.56	1.12
C11	0.58	2.37	0.23
O12	0.18	3.25	-0.48
O13	1.86	2.00	0.26
H14	1.86	-2.28	-1.00
H15	2.36	-0.56	-0.89
H16	3.30	-1.83	-0.05
H17	-2.12	-2.67	-1.65
H18	-3.44	-0.55	-1.66
H19	-2.59	1.39	-0.35
H20	0.13	1.28	2.04
H21	-1.21	2.20	1.33
H22	1.98	1.26	0.90

## N/C=C\C=C/CO

Bonds of each atom but hydrogen, with their lengths:
N1: C2 1.39, H8 1.00, H9 1.01
C2: N1 1.39, C3 1.35, H10 1.08
C3: C2 1.35, C4 1.45, H11 1.08
C4: C3 1.45, C5 1.35, H12 1.09
C5: C4 1.35, C6 1.49, H13 1.08
C6: C5 1.49, O7 1.43, H14 1.09, H15 1.09
O7: C6 1.43, H16 0.96

Double bonds: C2=C3, C4=C5

Angles: N1–C2–C3 127°, C2–C3–C4 124°, C3–C4–C5 127°, C4–C5–C6 126°, C5–C6–O7 112°

atom	x (Å)	y (Å)	z (Å)
N1	2.13	-0.52	2.10
C2	1.90	0.39	1.08
C3	0.83	0.43	0.26
C4	-0.28	-0.50	0.33
C5	-1.41	-0.47	-0.40
C6	-1.74	0.52	-1.46
O7	-1.90	-0.09	-2.74
H8	1.33	-0.99	2.47
H9	2.76	-0.20	2.82
H10	2.70	1.10	0.93
H11	0.83	1.19	-0.51
H12	-0.19	-1.31	1.05
H13	-2.14	-1.25	-0.25
H14	-2.70	0.99	-1.25
H15	-1.00	1.32	-1.51
H16	-1.11	-0.61	-2.90